Heats of reaction, calculated (isolated molecules, 298.15 K, ±0.6 kcal/mol)

| reaction | type | ΔH (kcal/mol) |
| --- | --- | --- |
| CN=C(CC#N)CC=O + O = N#CCC(=O)CC=O + CN | reverse of the imine formation with methylamine | 2.1 |